## Acidities, calculated (gas phase, 298.15 K, ±0.02 eV)

### CC(=O)C(C)(C)CCN

ion formed: atom; deprotonation enthalpy (eV)
[CH2-]C(=O)C(C)(C)CCN: C; 15.799

### CC(=O)C(C)(C)CCO

[CH2-]C(=O)C(C)(C)CCO: C; 15.396
CC(=O)C(C)(C)CC[O-]: O; 15.967

### CC(=O)C(C)(C)CF

[CH2-]C(=O)C(C)(C)CF: C; 15.635